## Bonds broken and formed, calculated (isolated molecules, 298.15 K, bond dissociation enthalpies in kJ/mol, from a machine-learned potential, ±2 kJ/mol)

CC(=O)C1CC(CN)OC1=O + N (ammonia) → NCC1CC(C(N)=O)C(=O)O1 + C (methane): ΔH -57 kJ/mol
  broken: C-C in CC(=O)C1CC(CN)OC1=O 368, N-H in N (ammonia) 449
  formed: C-N in NCC1CC(C(N)=O)C(=O)O1 436, C-H in C (methane) 438